# Conformers of C#C/C=C\C(=C)CC(C)=O, calculated (isolated molecules, atoms numbered as in the SMILES, hydrogens last, ±0.4 kJ/mol)

conformer: shape | energy above the lowest (kJ/mol)
- 1: C3-C4-C5-C6 176°; C4-C5-C7-C8 -71°; C5-C7-C8-C9 174° | 0.0
- 2: C3-C4-C5-C6 177°; C4-C5-C7-C8 77°; C5-C7-C8-C9 11° | 0.6
- 3: C3-C4-C5-C6 -179°; C4-C5-C7-C8 99°; C5-C7-C8-C9 -66° | 4.6
- 4: C3-C4-C5-C6 174°; C4-C5-C7-C8 -165°; C5-C7-C8-C9 82° | 6.2
- 5: C3-C4-C5-C6 41°; C4-C5-C7-C8 60°; C5-C7-C8-C9 55° | 6.9